Vibrations of C=C[C@H]([SiH3])C[C@H](C=C)c1ccco1, C11H16OSi, calculated (isolated molecules, harmonic)

Frequencies (harmonic, cm-1): 29, 39, 68, 69, 72, 83, 139, 172, 189, 209, 256, 296, 311, 326, 416, 459, 475, 590, 609, 617, 628, 660, 691, 744, 782, 816, 847, 856, 876, 898, 909, 924, 940, 945, 961, 963, 965, 980, 1022, 1024, 1030, 1048, 1085, 1096, 1113, 1150, 1168, 1207, 1230, 1248, 1257, 1287, 1316, 1323, 1327, 1354, 1374, 1419, 1457, 1465, 1492, 1550, 1634, 1680, 1696, 2237, 2242, 2257, 3024, 3027, 3034, 3078, 3124, 3135, 3142, 3146, 3235, 3236, 3259, 3270, 3293
Zero-point energy: 148.1 kcal/mol
Entropy at 298.15 K (vibrations below 60 cm^-1 counted as 60): 511.8 J/(mol K)
Rotational constants (GHz): 1.081, 0.384, 0.337